Heats of reaction (calculated, gas phase, 298.15 K, ±3 kJ/mol):

reaction: type | ΔH (kJ/mol) | ΔG (kJ/mol)
CC(C)(C)C1=CCCC1 + hydrogen chloride, Cl -> CC(C)(C)C1CCCC1Cl: reverse of the loss of hydrogen chloride | -50 | -3
isobutane, CC(C)C + CC1CCCC1Cl -> CC(C)(C)C1CCCC1Cl + methane, C: reverse of the exchange of groups with methane | -14 | -4
CC(C)(C)C1(Cl)CCCC1Cl + hydrogen chloride, Cl -> CC(C)(C)C1CCCC1Cl + chlorine, ClCl: reverse of the chlorination of a saturated carbon | 120 | 115
ethane, CC + CC(C)C1CCCC1Cl -> CC(C)(C)C1CCCC1Cl + methane, C: reverse of the exchange of groups with methane | -14 | -7
CC(C)(CCl)C1CCCC1Cl + hydrogen chloride, Cl -> CC(C)(C)C1CCCC1Cl + chlorine, ClCl: reverse of the chlorination of a saturated carbon | 120 | 117
CC(C)(C)C1C=CCC1 + hydrogen chloride, Cl -> CC(C)(C)C1CCCC1Cl: reverse of the loss of hydrogen chloride | -58 | -13
CC(C)(C)C1CCCC1O + hydrogen chloride, Cl -> CC(C)(C)C1CCCC1Cl + water, O: reverse of the exchange of chlorine for hydroxyl | -24 | -26
CC(C)(C)C1C(N)CCC1Cl + hydrogen chloride, Cl -> CC(C)(C)C1CCCC1N + chlorine, ClCl: reverse of the chlorination of a saturated carbon | 131 | 128
ethane, CC + CC(C)C1CCCC1N -> CC(C)(C)C1CCCC1N + methane, C: reverse of the exchange of groups with methane | -17 | -11
isobutane, CC(C)C + CC1CCCC1N -> CC(C)(C)C1CCCC1N + methane, C: reverse of the exchange of groups with methane | -15 | -3
CC(C)(C)C1CCCC1(N)Cl + hydrogen chloride, Cl -> CC(C)(C)C1CCCC1N + chlorine, ClCl: reverse of the chlorination of a saturated carbon | 140 | 136
CC(C)(CCl)C1CCCC1OO + hydrogen chloride, Cl -> CC(C)(C)C1CCCC1OO + chlorine, ClCl: reverse of the chlorination of a saturated carbon | 123 | 116
CC(C)(C)C1CCCC1=O + water, O -> CC(C)(C)C1CCCC1OO: reverse of the loss of water from the hydroperoxide | 263 | 309
CC(C)(C)C1CCCC1O + dimethyl sulfoxide, CS(C)=O -> CC(C)(C)C1CCCC1OO + dimethyl sulfide, CSC: reverse of the oxidation of dimethyl sulfide by the hydroperoxide | 184 | 181
CC(C)(C)C1CCCC1O + water, O -> CC(C)(C)C1CCCC1OO + hydrogen, [H][H]: reverse of the reduction of the hydroperoxide with hydrogen | 311 | 320
CC(C)(C)C1C(Cl)CCC1OO + hydrogen chloride, Cl -> CC(C)(C)C1CCCC1OO + chlorine, ClCl: reverse of the chlorination of a saturated carbon | 129 | 125
isobutane, CC(C)C + CC1CCCC1OO -> CC(C)(C)C1CCCC1OO + methane, C: reverse of the exchange of groups with methane | -18 | -8
CC(C)(C)C1CCC(Cl)C1S(C)(=O)=O + hydrogen chloride, Cl -> CC(C)(C)C1CCCC1S(C)(=O)=O + chlorine, ClCl: reverse of the chlorination of a saturated carbon | 128 | 124
isobutane, CC(C)C + CC1CCCC1S(C)(=O)=O -> CC(C)(C)C1CCCC1S(C)(=O)=O + methane, C: reverse of the exchange of groups with methane | -14 | -3
CC(C)(C)C1CCCC1S(=O)(=O)CCl + hydrogen chloride, Cl -> CC(C)(C)C1CCCC1S(C)(=O)=O + chlorine, ClCl: reverse of the chlorination of a saturated carbon | 96 | 92
CC(C)(C)C1CCC(Cl)C1[N+](=O)[O-] + hydrogen chloride, Cl -> CC(C)(C)C1CCCC1[N+](=O)[O-] + chlorine, ClCl: reverse of the chlorination of a saturated carbon | 123 | 120
isobutane, CC(C)C + CC1CCCC1[N+](=O)[O-] -> CC(C)(C)C1CCCC1[N+](=O)[O-] + methane, C: reverse of the exchange of groups with methane | -17 | -7
ethane, CC + CC(C)C1CCCC1[N+](=O)[O-] -> CC(C)(C)C1CCCC1[N+](=O)[O-] + methane, C: reverse of the exchange of groups with methane | -17 | -11
CC(C)(C)C1CCCC1N + 2 water, O -> CC(C)(C)C1CCCC1[N+](=O)[O-] + 3 hydrogen, [H][H]: reverse of the reduction of the nitro group with hydrogen | 422 | 408
CC(C)(C)C1CCCC1(Cl)[N+](=O)[O-] + hydrogen chloride, Cl -> CC(C)(C)C1CCCC1[N+](=O)[O-] + chlorine, ClCl: reverse of the chlorination of a saturated carbon | 94 | 90
CC(C)(C)C1CCCC1c1ccc([N+](=O)[O-])cc1 + water, O -> CC(C)(C)C1CCCC1c1ccccc1 + nitric acid, O[N+](=O)[O-]: reverse of the nitration of the aromatic ring with nitric acid | 132 | 125
CC(C)(C)C1CCCC1c1ccccc1[N+](=O)[O-] + water, O -> CC(C)(C)C1CCCC1c1ccccc1 + nitric acid, O[N+](=O)[O-]: reverse of the nitration of the aromatic ring with nitric acid | 119 | 112
ethane, CC + CC(C)C1CCCC1c1ccccc1 -> CC(C)(C)C1CCCC1c1ccccc1 + methane, C: reverse of the exchange of groups with methane | -18 | -11
CC(C)(C)C1C(Cl)CCC1c1ccccc1 + hydrogen chloride, Cl -> CC(C)(C)C1CCCC1c1ccccc1 + chlorine, ClCl: reverse of the chlorination of a saturated carbon | 136 | 132
CC(C)(C)C1CC(Cl)CC1c1ccccc1 + hydrogen chloride, Cl -> CC(C)(C)C1CCCC1c1ccccc1 + chlorine, ClCl: reverse of the chlorination of a saturated carbon | 133 | 130
CC(C)(C)C1CCCC1c1ccc(Cl)cc1 + hydrogen chloride, Cl -> CC(C)(C)C1CCCC1c1ccccc1 + chlorine, ClCl: reverse of the chlorination of the aromatic ring | 124 | 121
CC(C)(C)C1CCCC1c1cccc(Cl)c1 + hydrogen chloride, Cl -> CC(C)(C)C1CCCC1c1ccccc1 + chlorine, ClCl: reverse of the chlorination of the aromatic ring | 125 | 122
CC(C)C1CCCC1Cl + hydrogen bromide, Br -> CC(C)C1CCCC1Br + hydrogen chloride, Cl: reverse of the exchange of bromine for chlorine | -9 | -8
CC(C)C1CCCC1(Cl)Br + hydrogen chloride, Cl -> CC(C)C1CCCC1Br + chlorine, ClCl: reverse of the chlorination of a saturated carbon | 112 | 108
ethane, CC + CCC1CCCC1Br -> CC(C)C1CCCC1Br + methane, C: reverse of the exchange of groups with methane | -18 | -13
CC(C)C1CCCC1N + hydrogen bromide, Br -> CC(C)C1CCCC1Br + ammonia, N: reverse of the exchange of bromine for amino | -27 | -29
CC(C)C1=CCCC1 + hydrogen bromide, Br -> CC(C)C1CCCC1Br: reverse of the loss of hydrogen bromide | -65 | -18
CC(C)C1C=CCC1 + hydrogen bromide, Br -> CC(C)C1CCCC1Br: reverse of the loss of hydrogen bromide | -72 | -26
CC(C)C1(Cl)CCCC1Br + hydrogen chloride, Cl -> CC(C)C1CCCC1Br + chlorine, ClCl: reverse of the chlorination of a saturated carbon | 134 | 131
CC(C)C1CCCC1C(N)=O -> CC(C)C1CCCC1C#N + water, O: reverse of the addition of water to the C≡N bond | 70 | 23
ethane, CC + CCC1CCCC1C#N -> CC(C)C1CCCC1C#N + methane, C: reverse of the exchange of groups with methane | -18 | -11
CC(C)C1CC(Cl)CC1C#N + hydrogen chloride, Cl -> CC(C)C1CCCC1C#N + chlorine, ClCl: reverse of the chlorination of a saturated carbon | 129 | 124
CC1CCCC1C#N + propane, CCC -> CC(C)C1CCCC1C#N + methane, C: reverse of the exchange of groups with methane | -17 | -8
CC(C)C1CCCC1(Cl)C#N + hydrogen chloride, Cl -> CC(C)C1CCCC1C#N + chlorine, ClCl: reverse of the chlorination of a saturated carbon | 112 | 107